**Conformers, calculated (isolated molecules, atoms numbered as in the SMILES, hydrogens last, from a machine-learned potential, ±0.1 kcal/mol)**

O=C(CC1CCCCC1)Oc1cc2ccccc2c2c1CSCC2

conformer,shape,energy above the lowest (kcal/mol)
1,O1-C2-C3-C4 89°; C2-C3-C4-C5 77°; O1-C2-O10-C11 3°; C2-O10-C11-C12 109°; C3 on C4 equatorial,0.00
2,O1-C2-C3-C4 -115°; C2-C3-C4-C5 179°; O1-C2-O10-C11 2°; C2-O10-C11-C12 109°; C3 on C4 axial,2.03
3,O1-C2-C3-C4 -24°; C2-C3-C4-C5 -67°; O1-C2-O10-C11 -1°; C2-O10-C11-C12 110°; C3 on C4 axial,2.09
4,O1-C2-C3-C4 85°; C2-C3-C4-C5 -163°; O1-C2-O10-C11 2°; C2-O10-C11-C12 112°; C3 on C4 axial,2.45
5,O1-C2-C3-C4 -27°; C2-C3-C4-C5 -62°; O1-C2-O10-C11 -1°; C2-O10-C11-C12 -105°,4.81

COc1ccc([C@@H](CCN)OC(C)=O)cc1

conformer,shape,energy above the lowest (kcal/mol)
1,C1-O2-C3-C4 -180°; C5-C6-C7-C8 -69°; C6-C7-C8-C9 -178°; C7-C8-C9-N10 62°; C8-C9-N10-H27 53°; hydrogen bond N10-H···O14 2.26 Å,0.00
2,C1-O2-C3-C4 -180°; C5-C6-C7-C8 102°; C6-C7-C8-C9 -62°; C7-C8-C9-N10 -56°; C8-C9-N10-H27 -177°,0.25
3,C1-O2-C3-C4 -180°; C5-C6-C7-C8 -60°; C6-C7-C8-C9 -174°; C7-C8-C9-N10 64°; C8-C9-N10-H27 -171°,0.55
4,C1-O2-C3-C4 179°; C5-C6-C7-C8 122°; C6-C7-C8-C9 -62°; C7-C8-C9-N10 -177°; C8-C9-N10-H27 -65°,1.40
5,C1-O2-C3-C4 179°; C5-C6-C7-C8 111°; C6-C7-C8-C9 -64°; C7-C8-C9-N10 -177°; C8-C9-N10-H27 57°,1.51